**Deprotonation enthalpies of C=CC(SC#N)[N+](=O)[O-] (computed, gas phase, 298.15 K, ±0.5 kcal/mol)**

ion formed	atom	deprotonation enthalpy (kcal/mol)
C=C[C-](SC#N)[N+](=O)[O-]	C	322.0